# Heats of reaction (calculated, gas phase, 298.15 K, ±3 kJ/mol)

reaction,type,reaction enthalpy (kJ/mol)
C[Si](C)(C)c1cccnc1CNc1ccc2n[nH]cc2c1 + ClCl ⇌ C[Si](C)(CCl)c1cccnc1CNc1ccc2n[nH]cc2c1 + Cl,chlorination of a saturated carbon,-108.1
C[Si](C)(C)c1cccnc1CNc1ccc2n[nH]cc2c1 + ClCl ⇌ C[Si](C)(C)c1cccnc1C(Cl)Nc1ccc2n[nH]cc2c1 + Cl,chlorination of a saturated carbon,-141.7
C[Si](C)(C)c1ccn(C(=O)O)c1 + ClCl ⇌ C[Si](C)(C)c1ccn(C(=O)O)c1Cl + Cl,chlorination of the aromatic ring,-96.1
C[Si](C)(C)c1ccn(C(=O)O)c1 + O[N+](=O)[O-] ⇌ C[Si](C)(C)c1cc([N+](=O)[O-])n(C(=O)O)c1 + O,nitration of the aromatic ring with nitric acid,-93.3
C[Si](C)(C)c1ccnn1C=Nc1cccc(C(=O)O)c1F + ClCl ⇌ C[Si](C)(C)c1cc(Cl)nn1C=Nc1cccc(C(=O)O)c1F + Cl,chlorination of the aromatic ring,-115.4
C[Si](C)(C)c1ccnn1C=Nc1cccc(C(=O)O)c1F + [H][H] ⇌ C[Si](C)(C)c1ccnn1CNc1cccc(C(=O)O)c1F,hydrogenation of the C=N bond,-86.8
C[Si](C)(C)c1ccnnn1 + O[N+](=O)[O-] ⇌ C[Si](C)(C)c1cc([N+](=O)[O-])nnn1 + O,nitration of the aromatic ring with nitric acid,-103.0
C[Si](C)(C)c1ccnnn1 + ClCl ⇌ C[Si](C)(C)c1nnncc1Cl + Cl,chlorination of the aromatic ring,-118.0
C[Si](C)(C)c1ccns1 + ClCl ⇌ C[Si](C)(C)c1sncc1Cl + Cl,chlorination of the aromatic ring,-118.9
C[Si](C)(C)c1ccns1 + O[N+](=O)[O-] ⇌ C[Si](C)(C)c1sncc1[N+](=O)[O-] + O,nitration of the aromatic ring with nitric acid,-122.9